# Vibrations of Nc1ccc(/C(O)=C\C(=O)CBr)cc1, C10H10BrNO2 (calculated, isolated molecules, harmonic)

Harmonic vibrations (cm^-1): 15, 38, 54, 76, 107, 152, 182, 192, 262, 302, 314, 357, 383, 414, 450, 468, 504, 522, 564, 592, 633, 655, 672, 719, 746, 760, 829, 841, 851, 855, 902, 959, 963, 979, 1031, 1076, 1090, 1141, 1149, 1199, 1204, 1233, 1258, 1303, 1318, 1340, 1360, 1445, 1464, 1468, 1560, 1623, 1656, 1665, 1675, 1737, 3102, 3170, 3180, 3187, 3189, 3193, 3215, 3576, 3681, 3806
Zero-point energy: 115.2 kcal/mol
Entropy at 298.15 K (vibrations below 60 cm^-1 counted as 60): 495.7 J/(mol K)
Rotational constants (GHz): 1.236, 0.204, 0.188